Reaction energies (computed, gas phase, 298.15 K, from a machine-learned potential, ±0.8 kcal/mol)

| reaction | reaction enthalpy (kcal/mol) | ΔG (kcal/mol) | log10 K |
| --- | --- | --- | --- |
| CS(=O)(=O)c1cc(-c2cccc([N+](=O)[O-])c2)ccn1 + water, O → CS(=O)(=O)c1cc(-c2ccccc2)ccn1 + nitric acid, O[N+](=O)[O-] | 29.4 | 27.7 | -20.3 |
| CS(=O)(=O)c1nccc(-c2ccccc2)c1Cl + hydrogen chloride, Cl → CS(=O)(=O)c1cc(-c2ccccc2)ccn1 + chlorine, ClCl | 22.2 | 21.4 | -15.7 |
| CS(=O)(=O)c1cc(-c2ccccc2Cl)ccn1 + hydrogen chloride, Cl → CS(=O)(=O)c1cc(-c2ccccc2)ccn1 + chlorine, ClCl | 27.3 | 26.6 | -19.5 |
| CS(=O)(=O)c1cc(-c2ccc([N+](=O)[O-])cc2)ccn1 + water, O → CS(=O)(=O)c1cc(-c2ccccc2)ccn1 + nitric acid, O[N+](=O)[O-] | 29.2 | 27.6 | -20.3 |
| O=S(=O)(CCl)c1cc(-c2ccccc2)ccn1 + hydrogen chloride, Cl → CS(=O)(=O)c1cc(-c2ccccc2)ccn1 + chlorine, ClCl | 23.3 | 22.5 | -16.5 |
| CC(=NO)c1cccc2cc(F)[nH]c12 + water, O → CC(=O)c1cccc2cc(F)[nH]c12 + hydroxylamine, NO | 9.1 | 7.7 | -5.6 |
| CC(O)(C#N)c1cccc2cc(F)[nH]c12 → CC(=O)c1cccc2cc(F)[nH]c12 + hydrogen cyanide, C#N | 4.2 | -7.2 | 5.3 |
| CC(=O)c1cccc2c([N+](=O)[O-])c(F)[nH]c12 + water, O → CC(=O)c1cccc2cc(F)[nH]c12 + nitric acid, O[N+](=O)[O-] | 26.9 | 25.5 | -18.7 |
| O=C(CCl)c1cccc2cc(F)[nH]c12 + hydrogen chloride, Cl → CC(=O)c1cccc2cc(F)[nH]c12 + chlorine, ClCl | 23.7 | 23.0 | -16.8 |
| CC(=O)c1cccc2c(Cl)c(F)[nH]c12 + hydrogen chloride, Cl → CC(=O)c1cccc2cc(F)[nH]c12 + chlorine, ClCl | 25.2 | 24.9 | -18.2 |
| CN=C(C)c1cccc2cc(F)[nH]c12 + water, O → CC(=O)c1cccc2cc(F)[nH]c12 + methylamine, CN | 0.3 | -0.9 | 0.7 |
| COC(C)(O)c1cccc2cc(F)[nH]c12 → CC(=O)c1cccc2cc(F)[nH]c12 + methanol, CO | 4.3 | -8.8 | 6.5 |
| CC(=O)c1ccc(Cl)c2cc(F)[nH]c12 + hydrogen chloride, Cl → CC(=O)c1cccc2cc(F)[nH]c12 + chlorine, ClCl | 29.9 | 29.5 | -21.6 |
| CCCCC=O + carbon dioxide, O=C=O → CC(CCC=O)C(=O)O | 5.4 | 16.2 | -11.9 |
| CNC(=O)C(C)CCC=O + water, O → CC(CCC=O)C(=O)O + methylamine, CN | 7.6 | 6.7 | -4.9 |
| acetic acid, CC(=O)O + CCCCC=O → CC(CCC=O)C(=O)O + methane, C | -3.6 | -0.9 | 0.7 |
| CN=CCCC(C)C(=O)O + water, O → CC(CCC=O)C(=O)O + methylamine, CN | 3.9 | 2.2 | -1.6 |
| CC(CCCO)C(=O)O → CC(CCC=O)C(=O)O + hydrogen, [H][H] | 17.0 | 6.8 | -5.0 |
| COC(O)CCC(C)C(=O)O → CC(CCC=O)C(=O)O + methanol, CO | 11.2 | -1.7 | 1.2 |
| CC(CCC(=O)O)C(=O)O + water, O → CC(CCC=O)C(=O)O + hydrogen peroxide, OO | 89.3 | 87.7 | -64.3 |
| CC(CCC(O)C#N)C(=O)O → CC(CCC=O)C(=O)O + hydrogen cyanide, C#N | 12.9 | 1.8 | -1.3 |
| CS(=O)Cc1ccc(Cl)cc1[N+](=O)[O-] + water, O → CS(=O)Cc1ccc(Cl)cc1 + nitric acid, O[N+](=O)[O-] | 26.8 | 24.9 | -18.3 |
| O=S(CCl)Cc1ccc(Cl)cc1 + hydrogen chloride, Cl → CS(=O)Cc1ccc(Cl)cc1 + chlorine, ClCl | 26.0 | 25.1 | -18.4 |
| CS(=O)C(Cl)c1ccc(Cl)cc1 + hydrogen chloride, Cl → CS(=O)Cc1ccc(Cl)cc1 + chlorine, ClCl | 26.9 | 26.1 | -19.2 |
| CS(=O)Cc1ccc(Cl)c([N+](=O)[O-])c1 + water, O → CS(=O)Cc1ccc(Cl)cc1 + nitric acid, O[N+](=O)[O-] | 23.3 | 21.8 | -15.9 |
| CS(=O)Cc1ccc(Cl)c(Cl)c1 + hydrogen chloride, Cl → CS(=O)Cc1ccc(Cl)cc1 + chlorine, ClCl | 27.2 | 26.5 | -19.4 |
| CS(=O)Cc1ccc(Cl)cc1Cl + hydrogen chloride, Cl → CS(=O)Cc1ccc(Cl)cc1 + chlorine, ClCl | 29.3 | 28.5 | -20.9 |
| dimethyl sulfoxide, CS(C)=O + Cc1ccc(Cl)cc1 → CS(=O)Cc1ccc(Cl)cc1 + methane, C | -3.9 | -0.8 | 0.6 |
| COC(O)(CC=O)Oc1ccccc1[N+](=O)[O-] + water, O → COC(O)(CC=O)Oc1ccccc1 + nitric acid, O[N+](=O)[O-] | 24.8 | 22.8 | -16.7 |
| O=CCC(O)(OCCl)Oc1ccccc1 + hydrogen chloride, Cl → COC(O)(CC=O)Oc1ccccc1 + chlorine, ClCl | 27.9 | 27.5 | -20.1 |
| COC(=CC=O)Oc1ccccc1 + water, O → COC(O)(CC=O)Oc1ccccc1 | -16.0 | -4.2 | 3.1 |
| COC(O)(CC=O)Oc1ccc(Cl)cc1 + hydrogen chloride, Cl → COC(O)(CC=O)Oc1ccccc1 + chlorine, ClCl | 28.2 | 27.8 | -20.4 |
| COC(O)CC(O)(OC)Oc1ccccc1 → COC(O)(CC=O)Oc1ccccc1 + methanol, CO | 12.8 | -0.6 | 0.5 |
| CN=CCC(O)(OC)Oc1ccccc1 + water, O → COC(O)(CC=O)Oc1ccccc1 + methylamine, CN | 6.8 | 5.3 | -3.9 |
| propanal, CCC=O + COC(O)Oc1ccccc1 → COC(O)(CC=O)Oc1ccccc1 + methane, C | -7.3 | -3.9 | 2.9 |
| COC(O)(CC=O)Oc1cccc(Cl)c1 + hydrogen chloride, Cl → COC(O)(CC=O)Oc1ccccc1 + chlorine, ClCl | 28.4 | 28.0 | -20.5 |
| CC1CC(C=O)CCC1=O + toluene, Cc1ccccc1 → O=CC1CCC(=O)C(Cc2ccccc2)C1 + methane, C | -3.5 | -0.3 | 0.2 |
| COC(O)C1CCC(=O)C(Cc2ccccc2)C1 → O=CC1CCC(=O)C(Cc2ccccc2)C1 + methanol, CO | 11.9 | -0.9 | 0.7 |
| O=CC1CCC(=O)C(Cc2ccccc2)C1Cl + hydrogen chloride, Cl → O=CC1CCC(=O)C(Cc2ccccc2)C1 + chlorine, ClCl | 28.9 | 28.3 | -20.7 |
| O=C(O)C1CCC(=O)C(Cc2ccccc2)C1 + water, O → O=CC1CCC(=O)C(Cc2ccccc2)C1 + hydrogen peroxide, OO | 88.3 | 86.6 | -63.5 |
| CN=CC1CCC(=O)C(Cc2ccccc2)C1 + water, O → O=CC1CCC(=O)C(Cc2ccccc2)C1 + methylamine, CN | 4.8 | 3.7 | -2.7 |
| O=CC1CCC(=O)C(Cc2ccccc2Cl)C1 + hydrogen chloride, Cl → O=CC1CCC(=O)C(Cc2ccccc2)C1 + chlorine, ClCl | 29.8 | 29.1 | -21.3 |
| CN=C1CCC(C=O)CC1Cc1ccccc1 + water, O → O=CC1CCC(=O)C(Cc2ccccc2)C1 + methylamine, CN | 0.2 | -0.8 | 0.6 |
| O=CC1CCC(=NO)C(Cc2ccccc2)C1 + water, O → O=CC1CCC(=O)C(Cc2ccccc2)C1 + hydroxylamine, NO | 10.5 | 8.8 | -6.5 |